**Calculated electron affinities of radicals (gas phase, 298.15 K, ±0.03 eV)**

radical: anion; electron affinity (eV)
[CH2]S(=O)(=O)c1c(C#N)cccc1N(C)C: [CH2-]S(=O)(=O)c1c(C#N)cccc1N(C)C; 2.619
CN(C)c1cccc(C([O])=O)c1Br: CN(C)c1cccc(C(=O)[O-])c1Br; 3.594